Conformers, calculated (isolated molecules, atoms numbered as in the SMILES, hydrogens last, ±0.004 eV)

**C[C@H]1CCC[C@@H](c2ccccc2)O1**

| conformer | shape | relative energy (eV) |
| --- | --- | --- |
| 1 | C5-C6-C7-C8 -91°; C1 on C2 equatorial; C7 on C6 equatorial | 0.000 |
| 2 | C5-C6-C7-C8 176°; C1 on C2 equatorial; C7 on C6 equatorial | 0.058 |
| 3 | C5-C6-C7-C8 102° | 0.239 |
| 4 | C5-C6-C7-C8 96° | 0.240 |
| 5 | C5-C6-C7-C8 97° | 0.257 |

**CC(C)(C)[C@H](N)[P@](c1ncn[nH]1)[C@H](C(N)=O)[C@H](N)Cl**

| conformer | shape | relative energy (eV) |
| --- | --- | --- |
| 1 | C1-C2-C5-N6 -47°; C2-C5-N6-H30 -49°; C2-C5-P7-C8 -52°; C5-P7-C8-N9 106°; C5-P7-C13-C14 29°; hydrogen bond N12-H···O16 1.83 Å; hydrogen bond N15-H···N18 2.00 Å; hydrogen bond N18-H···N6 2.14 Å | 0.000 |
| 2 | C1-C2-C5-N6 -168°; C2-C5-N6-H30 -78°; C2-C5-P7-C8 -74°; C5-P7-C8-N9 100°; C5-P7-C13-C14 43°; hydrogen bond N12-H···O16 1.81 Å; hydrogen bond N15-H···N6 2.06 Å | 0.170 |
| 3 | C1-C2-C5-N6 -63°; C2-C5-N6-H30 -53°; C2-C5-P7-C8 -98°; C5-P7-C8-N9 1°; C5-P7-C13-C14 180°; hydrogen bond N12-H···O16 2.11 Å; hydrogen bond N15-H···N18 2.21 Å | 0.197 |
| 4 | C1-C2-C5-N6 62°; C2-C5-N6-H30 -62°; C2-C5-P7-C8 -104°; C5-P7-C8-N9 -160°; C5-P7-C13-C14 -156°; hydrogen bond N15-H···N9 2.05 Å; hydrogen bond N18-H···N6 2.28 Å | 0.276 |
| 5 | C1-C2-C5-N6 174°; C2-C5-N6-H30 20°; C2-C5-P7-C8 -74°; C5-P7-C8-N9 -64°; C5-P7-C13-C14 25°; hydrogen bond N6-H···O16 2.02 Å; hydrogen bond N15-H···N9 1.99 Å | 0.311 |

**CC(C)(C)[C@H](N)[P@@](c1ncn[nH]1)[C@H](C(N)=O)[C@@H](N)Cl**

| conformer | shape | relative energy (eV) |
| --- | --- | --- |
| 1 | C1-C2-C5-N6 69°; C2-C5-N6-H30 56°; C2-C5-P7-C8 105°; C5-P7-C8-N9 174°; C5-P7-C13-C14 66°; hydrogen bond N6-H···N18 2.10 Å; hydrogen bond N12-H···N6 2.02 Å; hydrogen bond N18-H···O16 2.07 Å | 0.000 |
| 2 | C1-C2-C5-N6 177°; C2-C5-N6-H30 -79°; C2-C5-P7-C8 154°; C5-P7-C8-N9 -95°; C5-P7-C13-C14 -48°; hydrogen bond N12-H···O16 1.85 Å; hydrogen bond N18-H···O16 2.24 Å | 0.129 |
| 3 | C1-C2-C5-N6 -51°; C2-C5-N6-H30 -77°; C2-C5-P7-C8 107°; C5-P7-C8-N9 72°; C5-P7-C13-C14 80°; hydrogen bond N6-H···N18 2.28 Å; hydrogen bond N18-H···O16 2.15 Å | 0.187 |
| 4 | C1-C2-C5-N6 -171°; C2-C5-N6-H30 61°; C2-C5-P7-C8 108°; C5-P7-C8-N9 169°; C5-P7-C13-C14 85°; hydrogen bond N12-H···N6 2.13 Å | 0.236 |
| 5 | C1-C2-C5-N6 -71°; C2-C5-N6-H30 47°; C2-C5-P7-C8 -66°; C5-P7-C8-N9 -57°; C5-P7-C13-C14 -166°; hydrogen bond N12-H···O16 1.83 Å; hydrogen bond N15-H···N18 1.98 Å | 0.307 |